**Electron affinities of radicals (calculated, isolated molecules, 298.15 K, machine-learned potential, ±0.03 eV)**

radical	anion	electron affinity (eV)
CC(C)(C)C1[CH]C(=O)N(C2CC2)CC1	CC(C)(C)C1[CH-]C(=O)N(C2CC2)CC1	1.518
[CH2]C(=O)NCNS(=O)(=O)c1cccc(Cl)c1	[CH2-]C(=O)NCNS(=O)(=O)c1cccc(Cl)c1	2.396
CC(=O)[N]CNS(=O)(=O)c1cccc(Cl)c1	CC(=O)[N-]CNS(=O)(=O)c1cccc(Cl)c1	3.597
CC(=O)NC[N]S(=O)(=O)c1cccc(Cl)c1	CC(=O)NC[N-]S(=O)(=O)c1cccc(Cl)c1	3.836
O=C(OC1CCC[N]CC1)C1CCCNC1	O=C(OC1CCC[N-]CC1)C1CCCNC1	0.974
O=C(OC1CCCNCC1)[C]1CCCNC1	O=C(OC1CCCNCC1)[C-]1CCCNC1	1.703
O=C(OC1CCCNCC1)C1CCC[N]C1	O=C(OC1CCCNCC1)C1CCC[N-]C1	1.140
[CH2]C(=O)Nc1cccnc1O	[CH2-]C(=O)Nc1cccnc1O	2.443
CC(=O)[N]c1cccnc1O	CC(=O)[N-]c1cccnc1O	3.159
CC(=O)Nc1cccnc1[O]	CC(=O)Nc1cccnc1[O-]	2.856
[CH2]C(=O)NC(C)CCl	[CH2-]C(=O)NC(C)CCl	1.738
CC(=O)[N]C(C)CCl	CC(=O)[N-]C(C)CCl	3.044
C[N]C(O)Cc1cc2nn[nH]c2cn1	C[N-]C(O)Cc1cc2nn[nH]c2cn1	1.417
CNC([O])Cc1cc2nn[nH]c2cn1	CNC([O-])Cc1cc2nn[nH]c2cn1	2.616
CNC(O)Cc1cc2c(cn1)[N]N=N2	CNC(O)Cc1cc2nn[n-]c2cn1	4.144
[NH]Cc1cnc(Cc2ccccc2)cn1	[NH-]Cc1cnc(Cc2ccccc2)cn1	1.335